Isomers of C5H12BO2P, computed (isolated molecules, 298.15 K, ±1.7 kJ/mol):

| isomer | ΔH relative to the lowest isomer listed (kJ/mol) |
| --- | --- |
| CC(=O)OBCP(C)C | 139.9 |
| C/C(=C/P(C)C)B(O)O | 0.0 |